Geometry (computed, gas phase, Å, at the energy minimum)

CC(C)CS[C@H]1CCCC[C@H]1C(=O)N[C@H]1CO[C@@H](NO)[C@@H]1[N+](=O)[O-], C15H27N3O5S:

51
C15H27N3O5S
H -3.623 -0.831 -1.020
H -4.220 -0.238 2.942
H -3.370 2.231 1.224
N 2.027 -1.061 -0.618
H -1.715 -1.596 0.404
C -1.100 0.642 1.684
H 3.148 -1.549 1.050
C 3.299 1.632 0.198
S -1.326 0.681 -0.125
O 1.324 2.618 -0.560
O 0.731 -2.043 0.951
O 4.226 -0.026 2.695
C 2.654 0.567 1.079
H -2.356 2.972 2.465
H 0.865 -1.559 -3.014
H 4.382 -0.667 -1.363
H 0.574 2.011 -0.655
H 5.220 -0.784 0.204
C 0.863 -1.614 -0.186
H -0.477 -2.763 -1.312
O 2.714 1.444 3.215
H -2.048 0.767 3.550
C 3.047 -0.723 0.355
H -0.582 -0.286 1.927
C -1.539 -1.094 -0.545
H -0.425 1.473 1.901
C -0.012 -1.091 -2.565
H 3.499 2.567 0.725
H 0.201 -0.021 -2.465
N 2.443 1.831 -0.974
H 1.585 0.698 1.199
H -3.726 -0.333 1.255
C -0.278 -1.692 -1.187
C -3.359 -0.340 2.282
H -1.385 -2.336 -3.653
H 2.959 2.440 -1.602
C 4.372 -0.353 -0.320
H -2.356 0.415 -2.753
C -1.224 -1.268 -3.477
C -3.042 2.150 2.261
N 3.245 0.658 2.446
H -2.921 -2.345 -1.583
C -2.737 -1.271 -1.475
H -1.027 -0.812 -4.447
H -3.340 -0.832 -3.497
C -2.477 -0.668 -2.851
O 4.504 1.077 -0.239
H -2.897 -1.309 2.477
H -3.915 2.270 2.901
H 1.976 -0.442 -1.413
C -2.378 0.802 2.506

Rotational constants (GHz): 0.302, 0.176, 0.141

CC(C)CS[C@H]1CCCC[C@@H]1C(=O)N[C@H]1CO[C@H](NO)[C@H]1[N+](=O)[O-], C15H27N3O5S:

51
C15H27N3O5S
C -2.303 1.949 -1.048
O 4.295 -1.439 -1.803
C -0.851 2.285 -1.357
H 6.302 0.688 -2.025
H -3.981 -1.037 3.663
C -3.002 -0.897 1.747
O 0.770 -0.539 -3.266
H -1.947 -2.442 3.792
C 3.683 -0.271 -2.278
N 1.601 -1.317 0.572
H -4.295 2.592 -1.642
H -1.875 -1.177 5.006
O 5.620 0.953 -2.646
H -0.681 3.357 -1.258
C 0.783 -0.472 1.268
H -2.483 2.138 0.015
N 1.382 -1.076 -2.359
C -1.860 -1.360 3.931
H -3.832 -0.381 1.261
C -3.252 2.836 -1.847
H 3.922 1.731 -2.149
H -3.096 3.887 -1.607
H -0.507 -2.160 1.612
H 3.450 -2.779 -0.505
C -0.483 -1.086 1.831
H -2.996 0.403 3.464
H 0.302 -1.393 3.813
H -0.410 0.190 3.541
C 3.811 -1.752 -0.493
H -3.117 -1.962 1.528
H -2.561 0.309 -2.419
H -0.602 1.991 -2.380
H -3.081 2.707 -2.918
C -2.643 0.490 -1.344
H -3.673 0.275 -1.058
H 4.617 -1.656 0.232
H -0.172 1.771 -0.677
H 3.629 -0.350 -3.365
N 4.431 0.902 -1.855
H 1.867 0.775 -1.566
H 1.199 -2.176 0.235
O 1.053 0.706 1.434
C -0.539 -0.877 3.346
C -3.038 -0.670 3.255
C 2.323 -0.210 -1.584
C -1.685 -0.419 1.150
H -1.572 0.658 1.296
C 2.679 -0.764 -0.200
S -1.553 -0.761 -0.628
O 1.314 -2.261 -2.066
H 3.059 0.090 0.355

Rotational constants (GHz): 0.325, 0.149, 0.122

CP(C)[SiH2]OCS(C)(=O)=O, C4H13O3PSSi:

23
C4H13O3PSSi
C -2.229 0.159 -2.419
H -2.717 1.102 -2.177
H 0.748 -1.956 -1.376
H 3.150 1.490 0.209
O 1.606 -0.860 0.599
Si -1.393 -0.204 0.535
H 0.107 -1.733 -3.010
C 0.392 0.426 2.493
H 1.408 1.871 0.116
P -0.600 0.056 -1.543
H -2.792 0.269 0.554
H -1.312 -1.598 1.024
O -0.637 0.787 1.639
H 0.578 1.224 3.212
H -2.904 -0.660 -2.172
S 1.918 0.125 1.602
C 2.239 1.651 0.781
H -0.935 -2.393 -1.740
H -2.042 0.142 -3.493
O 2.946 -0.126 2.567
H 2.388 2.428 1.524
C -0.135 -1.684 -1.949
H 0.215 -0.514 3.024

Rotational constants (GHz): 1.578, 0.521, 0.466

C#C/C=C/C=C\C=C\CN, C9H11N:

21
C9H11N
C 0.420 -0.302 -0.874
H -1.304 -0.023 -2.811
H -2.491 2.965 4.875
C 1.430 -0.481 0.149
H 1.119 0.859 3.932
C 0.268 1.086 3.300
C -1.699 2.424 4.420
H 2.320 -1.019 -0.157
C 0.265 0.685 2.013
C -0.455 -0.595 -3.203
H 1.466 -1.301 -2.400
H -1.456 -1.814 -4.514
H -0.025 -0.017 -4.024
N -0.814 -1.909 -3.739
H -0.492 0.223 -0.617
C -0.801 1.809 3.895
H 2.199 -0.257 2.082
C 0.567 -0.758 -2.127
C 1.362 -0.047 1.427
H -0.596 0.925 1.403
H -1.283 -2.455 -3.029

Rotational constants (GHz): 3.176, 0.390, 0.354

COC(=O)[C@H](c1cccc(C(=O)O)n1)[C@H]1CCN[C@H]2CSCC[C@H]12, C17H22N2O4S:

46
C17H22N2O4S
C 3.339 0.477 1.715
C 0.780 -0.972 -0.722
H 0.683 -0.600 -1.740
C 1.782 -0.085 -0.028
C -2.026 -1.518 1.925
C 2.485 -0.444 1.125
C 2.746 2.007 0.007
C -0.638 -1.568 1.317
H 3.891 0.210 2.605
H -4.086 1.839 1.408
C 2.830 3.352 -0.659
N 1.927 1.127 -0.575
C -0.634 -0.925 -0.068
H 1.621 2.597 -1.843
H 0.579 -4.963 -1.083
H -1.281 -1.521 -0.721
H -2.713 -2.124 1.314
H -0.372 1.100 -1.907
C -1.218 0.496 -0.019
H -2.441 2.475 1.457
O 2.042 -2.991 -0.191
H 2.374 -1.436 1.531
O 2.054 3.463 -1.742
H 0.042 -1.028 1.979
C -1.834 2.553 -1.388
H -1.893 2.960 -2.396
H -2.014 -1.940 2.930
H 1.843 -4.540 -2.249
O 3.520 4.246 -0.252
H -3.278 -0.096 0.050
C 3.476 1.739 1.153
H -0.295 -2.603 1.258
H -0.558 1.125 0.591
C -1.344 1.114 -1.413
N -2.445 -0.128 2.006
C -3.139 1.879 0.867
C 1.210 -2.418 -0.849
H 0.156 -4.741 -2.804
H -3.330 -0.061 2.493
H 4.119 2.502 1.566
C -2.581 0.475 0.686
C 0.795 -4.411 -1.993
S -3.492 2.704 -0.693
H -1.148 3.182 -0.816
O 0.497 -3.020 -1.813
H -2.028 0.510 -2.016

Rotational constants (GHz): 0.215, 0.209, 0.135

COC(=O)[C@H](c1cccc(C(=O)O)n1)[C@H]1CCN[C@@H]2CSCC[C@@H]12, C17H22N2O4S:

46
C17H22N2O4S
H 0.326 0.850 1.159
H -2.721 -0.983 -2.111
H -0.108 1.799 -4.895
C -0.588 -2.399 1.488
H 2.910 3.241 -1.828
C 2.359 2.378 -2.202
H 1.150 0.666 -4.378
H -1.667 0.222 -4.048
H -0.226 -1.193 -1.033
C -1.393 -3.144 2.336
C 3.808 -0.613 1.837
H -2.293 -0.161 0.035
H 3.783 -1.671 2.084
C 0.324 -0.154 0.738
C -0.296 1.136 -2.846
H -1.842 1.111 3.738
N -1.191 -0.388 2.623
H 3.085 1.604 -2.460
C 0.609 0.654 -1.702
C -2.291 0.020 -2.110
O -2.468 0.963 4.468
C 0.532 1.508 -4.061
O 2.474 -0.104 1.712
H -3.100 0.731 -2.310
H 0.713 2.639 -0.832
C -1.965 -1.119 3.432
H 1.988 1.561 -0.278
H 1.332 -0.043 -2.134
H -0.013 -2.870 0.703
O -3.445 -0.870 5.281
H -0.811 2.054 -2.524
C -2.106 -2.494 3.335
C -2.706 -0.350 4.490
H 4.352 -0.476 0.906
H -1.463 -4.216 2.220
H -1.721 1.394 -0.525
H -2.751 -3.010 4.029
H 4.263 -0.041 2.637
C 1.394 1.844 -1.150
S 1.554 2.958 -3.714
C -1.689 0.322 -0.733
N -1.244 0.072 -3.141
O 2.157 -1.564 0.036
C 1.741 -0.691 0.757
C -0.241 -0.157 -0.689
C -0.512 -1.015 1.660

Rotational constants (GHz): 0.362, 0.125, 0.112